Bond dissociation enthalpy by substituent, calculated (isolated molecules, 298.15 K, ±0.5 kcal/mol)

substituent	molecule	product	bond dissociation enthalpy (kcal/mol)
cyanomethyl	N#CCC(NCl)C(=O)O	N#CCC([C]=O)NCl + [OH]	109.8
4-fluorophenyl	O=C(O)C(NCl)c1ccc(F)cc1	O=[C]C(NCl)c1ccc(F)cc1 + [OH]	110.0
4-aminophenyl	Nc1ccc(C(NCl)C(=O)O)cc1	Nc1ccc(C([C]=O)NCl)cc1 + [OH]	109.7
acetoxy	CC(=O)OC(NCl)C(=O)O	CC(=O)OC([C]=O)NCl + [OH]	108.9
H	O=C(O)CNCl	O=[C]CNCl + [OH]	109.8
carboxy	O=C(O)C(NCl)C(=O)O	O=[C]C(NCl)C(=O)O + [OH]	111.8
benzyl	O=C(O)C(Cc1ccccc1)NCl	O=[C]C(Cc1ccccc1)NCl + [OH]	109.1